Geometry of CN[C@@H]1CC[C@@H](OCc2cccc3nnccc23)[C@@H](OC)C1, C17H23N3O2 (calculated, gas phase, Å, at the energy minimum):

45
C17H23N3O2
H 2.3810 -2.5972 4.3347
H -1.3893 -0.6130 2.0886
H 1.1173 -3.3336 -0.2977
C -0.4563 -0.4965 0.1747
C -0.7577 -0.0342 -1.2481
H -1.0391 -0.7330 -3.7099
H -0.3643 2.0278 -0.8419
H -2.0807 3.6337 -0.0970
C 2.2617 -1.5253 -0.1781
H -2.6020 -1.5457 -3.4762
C 2.7669 -1.5297 1.1567
H 0.1462 -0.1149 -1.8674
C 0.9959 -2.2712 -0.5117
N 4.5049 -0.7868 2.7026
N -2.8237 3.0425 -0.4506
C 2.7838 -2.1098 3.4590
H -4.8675 2.7511 -0.1932
C -2.4178 1.6473 -0.3427
C 2.9543 -0.8351 -1.1390
H -4.0566 3.1958 1.3124
H 2.5790 -0.8260 -2.1548
C -2.1122 1.1628 1.0761
H -2.9883 1.2722 1.7159
C 4.6450 -0.1250 0.4327
H 4.6647 0.3956 -1.6297
H -4.3178 4.4052 0.0490
C 2.1666 -2.1978 2.2379
H -2.4972 0.2203 -3.3583
C -1.1968 1.4270 -1.2246
H 0.7839 -2.1728 -1.5801
N 3.9289 -1.4150 3.6852
H -1.4028 1.7866 -2.2321
H -2.4580 -0.9421 0.7292
C -1.6554 -0.2926 1.0810
H -3.2425 1.0472 -0.7410
C -4.0694 3.3613 0.2297
H -1.3267 1.8024 1.4955
H 5.5502 0.3998 0.7010
C 3.9568 -0.8285 1.4538
H 1.2437 -2.7450 2.1157
H 0.3826 0.1154 0.5358
C -1.9793 -0.7184 -3.1480
O -1.7467 -0.9002 -1.7699
O -0.1159 -1.8699 0.2653
C 4.1507 -0.1344 -0.8406

Rotational constants (GHz): 0.483, 0.156, 0.145